## Computed reaction energies (gas phase, 298.15 K, ±0.03 eV)

{"reaction": "CC (ethane) + CC=NC[N+](=O)[O-] = CCC=NC[N+](=O)[O-] + C (methane)", "type": "reverse of the exchange of groups with methane", "heat_of_reaction_ev": -0.119}
{"reaction": "CC(Cl)C=NC[N+](=O)[O-] + Cl (hydrogen chloride) = CCC=NC[N+](=O)[O-] + ClCl (chlorine)", "type": "reverse of the chlorination of a saturated carbon", "heat_of_reaction_ev": 1.247}
{"reaction": "O=[N+]([O-])CN=CCCCl + Cl (hydrogen chloride) = CCC=NC[N+](=O)[O-] + ClCl (chlorine)", "type": "reverse of the chlorination of a saturated carbon", "heat_of_reaction_ev": 1.178}
{"reaction": "CCCNC[N+](=O)[O-] = CCC=NC[N+](=O)[O-] + [H][H] (hydrogen)", "type": "reverse of the hydrogenation of the C=N bond", "heat_of_reaction_ev": 1.126}